Cube of single atoms of F and Li, Li8F10, computed

Start (Å):
F (1.50, -0.07, 0.03); F (3.21, 0.08, -0.07); Li (3.32, 1.46, 0.02); F (3.41, 3.22, -0.04); F (2.14, 3.43, -0.00); F (0.49, 3.46, 0.04); F (-0.02, 2.27, 0.03); Li (-0.09, 0.02, 2.58); F (2.29, 0.06, 3.40); F (3.40, 0.53, 3.40); Li (3.37, 2.28, 3.47); Li (2.95, 3.43, 3.39); Li (1.37, 3.32, 3.43); Li (-0.02, 3.25, 3.39); Li (-0.01, 1.72, 3.52); F (3.38, 0.08, 1.62); F (3.46, 3.43, 1.61); Li (0.06, 3.37, 1.76)

Relaxed: Li8F10
Energy released: 6243 kJ/mol, ±2%

Heated to 2200 K, 1.5 ps at each temperature: Li8F8 and 2 F

Spider of single atoms of C and N, C19N20

Start (Å):
N 1.60 -0.05 0.10
C 1.02 1.23 0.01
N -0.37 1.32 0.01
C -1.29 0.57 0.07
N -1.22 -0.57 -0.07
C -0.33 -1.39 0.07
N 0.91 -1.07 0.03
C 2.61 1.09 0.67
N 3.71 1.63 1.21
C 4.60 1.88 0.09
N 5.53 2.43 -0.97
C 0.98 2.56 0.60
N 1.48 3.81 1.09
C 1.90 4.68 0.13
N 2.21 5.50 -1.03
C -1.12 2.59 0.76
N -1.55 3.78 1.20
C -2.09 4.58 0.06
N -2.30 5.43 -0.90
C -2.59 1.03 0.59
N -3.86 1.48 1.21
C -4.67 1.93 0.10
N -5.47 2.24 -0.87
C -2.55 -1.14 0.71
N -3.74 -1.49 1.20
C -4.59 -1.91 0.11
N -5.47 -2.25 -0.96
C -1.12 -2.69 0.71
N -1.51 -3.75 1.13
C -1.92 -4.54 0.06
N -2.25 -5.50 -1.07
C 1.08 -2.51 0.75
N 1.56 -3.69 1.19
C 1.98 -4.71 0.10
N 2.34 -5.48 -0.93
C 2.65 -1.02 0.67
N 3.79 -1.47 1.19
C 4.60 -1.87 0.11
N 5.55 -2.24 -1.08

Relaxed: C17N18 and C2N2
Energy released: 1267 kcal/mol, ±2%

Heated to 2200 K, 1.5 ps at each temperature: C14N15, 2 C2N2 and CN

Spring of single atoms of H and Li, H12Li12

Start (Å):
Li (1.90, 1.53, 0.32); H (0.64, 2.31, 0.78); Li (-0.84, 2.35, 0.96); H (-2.05, 1.34, 1.38); Li (-2.40, -0.20, 1.66); H (-1.87, -1.62, 1.96); Li (-0.50, -2.45, 2.33); H (1.08, -2.20, 2.54); Li (2.27, -1.01, 3.04); H (2.40, 0.45, 3.31); Li (1.67, 1.79, 3.60); H (0.20, 2.54, 3.91); Li (-1.30, 2.07, 4.24); H (-2.35, 0.97, 4.63); Li (-2.35, -0.65, 4.83); H (-1.43, -1.92, 5.24); Li (-0.04, -2.47, 5.62); H (1.35, -1.83, 6.00); Li (2.35, -0.81, 6.33); H (2.32, 0.87, 6.58); Li (1.33, 2.13, 6.92); H (-0.18, 2.50, 7.21); Li (-1.52, 1.92, 7.55); H (-2.44, 0.55, 7.79)

Relaxed: H12Li12
Energy released: 669 kJ/mol, ±2%

Heated to 2200 K, 1.5 ps at each temperature: H4Li3, H3Li3, H2Li3 and 3 HLi

Stick-man of single atoms of Mg and O, Mg11O8

Start (Å):
Mg 2.05 0.02 0.05
O 1.16 1.89 -0.01
O -1.09 1.89 -0.01
Mg -2.14 0.04 -0.03
Mg -1.04 -1.92 0.04
Mg 1.02 -1.83 -0.07
O 0.07 -4.32 0.11
O -0.01 -6.41 0.06
Mg 0.10 -8.74 -0.02
Mg -5.06 -0.17 -0.04
Mg -3.49 -1.50 0.02
Mg 3.39 -1.63 -0.01
O 5.06 -0.26 -0.02
O -3.66 -14.42 0.03
Mg -2.57 -12.78 0.07
O -1.49 -11.23 0.04
Mg 1.62 -11.12 -0.01
O 2.72 -12.90 0.05
Mg 3.66 -14.50 0.00

Relaxed: Mg11O8
Energy released: 960 kcal/mol, ±2%

Heated to 2200 K, 1.5 ps at each temperature: Mg10O8 and Mg

Tree of single atoms of Al and O, Al8O3

Start (Å):
Al (-0.02, 1.91, 0.03); O (0.01, 3.80, 0.02); Al (-0.04, 5.66, -0.03); Al (0.05, 7.48, 0.01); O (-0.03, 9.37, 0.03); Al (-4.09, 3.95, 0.12); Al (-1.94, 3.36, -0.03); O (2.03, 3.32, 0.03); Al (4.02, 4.04, -0.01); Al (-2.63, 7.34, -0.09); Al (2.62, 7.29, -0.02)

Relaxed: Al8O3
Energy released: 350 kcal/mol, ±2%

Tree of single atoms of C, C12

Start (Å):
C -0.03 -0.04 0.10
C -0.08 1.57 -0.04
C -0.05 3.22 0.00
C 0.13 4.88 -0.09
C -0.02 6.55 0.00
C 0.09 8.14 -0.06
C -3.50 3.45 -0.13
C -1.74 2.91 0.05
C 1.68 2.91 -0.03
C 3.44 3.37 0.09
C -2.35 6.37 -0.00
C 2.40 6.41 0.00

Relaxed: C12
Energy released: 30.7 eV, ±2%

Relaxed positions (Å):
C (-0.61, -0.03, 0.08); C (-1.31, 1.07, 0.02); C (-0.17, 3.48, 0.00); C (0.23, 4.79, -0.02); C (-0.02, 6.12, -0.06); C (0.62, 7.43, -0.06); C (-2.41, 2.04, -0.04); C (-1.12, 2.52, -0.01); C (1.26, 3.76, 0.04); C (2.51, 3.38, 0.08); C (-0.83, 7.23, -0.10); C (1.82, 7.95, -0.04)